Reaction thermochemistry (calculated, gas phase, 298.15 K, machine-learned potential, ±0.03 eV):

reaction: type | ΔH (eV) | ΔG (eV)
- C=CSC(C=C)c1ccc(Cl)cc1 + [H][H] -> C=CC(SCC)c1ccc(Cl)cc1: hydrogenation of the C=C bond | -1.314 | -0.923
- C=CSC(C=C)c1ccc(Cl)cc1 + Cl -> C=CC(SC(C)Cl)c1ccc(Cl)cc1: addition of hydrogen chloride to the C=C bond | -0.716 | -0.226
- C=CSC(C=C)c1ccc(Cl)cc1 + ClCl -> C=CSC(C=C)c1ccc(Cl)c(Cl)c1 + Cl: chlorination of the aromatic ring | -1.178 | -1.144
- C=CSC(C=C)c1ccc(Cl)cc1 + BrBr -> C=CC(SC(Br)CBr)c1ccc(Cl)cc1: addition of bromine to the C=C bond | -1.212 | -0.677